**Computed reaction thermochemistry (isolated molecules, 298.15 K, ±2 to 5 kJ/mol)**

reaction	type	reaction enthalpy (kJ/mol)	ΔG (kJ/mol)
COC1(F)CCOC1 + chlorine, ClCl -> FC1(OCCl)CCOC1 + hydrogen chloride, Cl	chlorination of a saturated carbon	-125.3	-122.6
COC1(F)CCOC1 + chlorine, ClCl -> COC1(F)COC(Cl)C1 + hydrogen chloride, Cl	chlorination of a saturated carbon	-138.9	-135.5
COC1(N)CCC(OC(F)(F)F)CC1 + chlorine, ClCl -> NC1(OCCl)CCC(OC(F)(F)F)CC1 + hydrogen chloride, Cl	chlorination of a saturated carbon	-127.9	-123.7
COC1(N)CCC(OC(F)(F)F)CC1 + chlorine, ClCl -> COC1(N)CCC(OC(F)(F)F)C(Cl)C1 + hydrogen chloride, Cl	chlorination of a saturated carbon	-125.2	-121.9
COC1(NC(=O)c2cccs2)C(C)CC1(N)SC + methane, C -> COC1(NC=O)C(C)CC1(N)SC + 2-methylthiophene, Cc1cccs1	exchange of groups with methane	47.1	31.9
COC1(NC(=O)c2cccs2)C(C)CC1(N)SC + chlorine, ClCl -> COC1(NC(=O)c2cccs2)C(C)(Cl)CC1(N)SC + hydrogen chloride, Cl	chlorination of a saturated carbon	-124.9	-118.7
COC1(NC(=O)c2cccs2)C(C)CC1(N)SC + hydrogen, [H][H] -> COC(NC(=O)c1cccs1)C(C)CC(N)SC	opening of the four-membered ring with hydrogen	-116.2	-85.1
COC1(NC(=O)c2cccs2)C(C)CC1(N)SC + water, O -> COC1(N)C(C)CC1(N)SC + 2-carboxythiophene, O=C(O)c1cccs1	hydrolysis of the C(=O)-N bond	22.5	12.3
COC1(NC(=O)c2cccs2)C(C)CC1(N)SC + hydrogen peroxide, OO -> COC1(NC(=O)c2cccs2)C(C)CC1(N)S(C)=O + water, O	oxidation of the sulfur atom with hydrogen peroxide	-224.6	-215.9
COC1(NC(=O)c2cccs2)C(C)CC1(N)SC + chlorine, ClCl -> COC1(NC(=O)c2cc(Cl)cs2)C(C)CC1(N)SC + hydrogen chloride, Cl	chlorination of the aromatic ring	-115.7	-112.2
COC1(NC(=O)c2cccs2)C(C)CC1(N)SC + chlorine, ClCl -> COC1(NC(=O)c2cccs2)C(C)CC1(N)SCCl + hydrogen chloride, Cl	chlorination of a saturated carbon	-115.8	-110.7
COC1(NC(=O)c2cccs2)C(C)CC1(N)SC + hydrogen, [H][H] -> COC(NC(=O)c1cccs1)(C(C)C)C(N)SC	opening of the four-membered ring with hydrogen	-91.7	-57.0
COC1(NC(C)=O)CC1 + hydrogen, [H][H] -> CCC(NC(C)=O)OC	opening of the three-membered ring with hydrogen	-163.1	-133.1
COC1(NC(C)=O)CC1 + chlorine, ClCl -> CC(=O)NC1(OCCl)CC1 + hydrogen chloride, Cl	chlorination of a saturated carbon	-133.4	-129.3
COC1(NC(C)=O)CC1 + hydrogen, [H][H] -> COC(C)(C)NC(C)=O	opening of the three-membered ring with hydrogen	-164.8	-130.2
COC1(NC(C)=O)CC1 + water, O -> acetic acid, CC(=O)O + COC1(N)CC1	hydrolysis of the C(=O)-N bond	11.7	6.4
COC1(NC(C)=O)CC1 + methane, C -> ethane, CC + COC1(NC=O)CC1	exchange of groups with methane	36.7	36.0
COC1(NC(C)=O)CC1 + chlorine, ClCl -> COC1(NC(C)=O)CC1Cl + hydrogen chloride, Cl	chlorination of a saturated carbon	-116.9	-115.1
COC1(NCc2ccccc2Cl)NCCC1CCO + chlorine, ClCl -> COC1(NCc2ccccc2Cl)NC(Cl)CC1CCO + hydrogen chloride, Cl	chlorination of a saturated carbon	-134.8	-137.0
COC1(NCc2ccccc2Cl)NCCC1CCO + methane, C -> CCC1CCNC1(NCc1ccccc1Cl)OC + methanol, CO	exchange of groups with methane	36.4	20.2
COC1(NCc2ccccc2Cl)NCCC1CCO + chlorine, ClCl -> COC1(NCc2ccccc2Cl)NCC(Cl)C1CCO + hydrogen chloride, Cl	chlorination of a saturated carbon	-118.8	-119.2
COC1(NCc2ccccc2Cl)NCCC1CCO -> C=CC1CCNC1(NCc1ccccc1Cl)OC + water, O	loss of water	42.6	-13.6
COC1(NCc2ccccc2Cl)NCCC1CCO + chlorine, ClCl -> COC1(NCc2cc(Cl)ccc2Cl)NCCC1CCO + hydrogen chloride, Cl	chlorination of the aromatic ring	-109.8	-112.7
COC1(NCc2ccccc2Cl)NCCC1CCO + nitric acid, O[N+](=O)[O-] -> COC1(NCc2cccc([N+](=O)[O-])c2Cl)NCCC1CCO + water, O	nitration of the aromatic ring with nitric acid	-79.4	-77.5
COC1(NCc2ccccc2Cl)NCCC1CCO -> COC1(NCc2ccccc2Cl)NCCC1CC=O + hydrogen, [H][H]	loss of hydrogen from the alcohol	82.1	40.9
COC1(NCc2ccccc2Cl)NCCC1CCO + nitric acid, O[N+](=O)[O-] -> COC1(NCc2cc([N+](=O)[O-])ccc2Cl)NCCC1CCO + water, O	nitration of the aromatic ring with nitric acid	-111.2	-114.2
COC1(NO)CC(SC)CCN1 + chlorine, ClCl -> COC1(NO)CC(SC)CC(Cl)N1 + hydrogen chloride, Cl	chlorination of a saturated carbon	-130.4	-126.5
COC1(NO)CC(SC)CCN1 + hydrogen peroxide, OO -> COC1(NO)CC(S(C)=O)CCN1 + water, O	oxidation of the sulfur atom with hydrogen peroxide	-217.6	-210.2
COC1(NO)CC(SC)CCN1 + chlorine, ClCl -> COC1(NO)CC(SC)C(Cl)CN1 + hydrogen chloride, Cl	chlorination of a saturated carbon	-118.5	-113.9
COC1(NO)Nc2cnnnc2N1 + nitric acid, O[N+](=O)[O-] -> COC1(NO)Nc2nnnc([N+](=O)[O-])c2N1 + water, O	nitration of the aromatic ring with nitric acid	-122.7	-116.3
COC1(NO)Nc2cnnnc2N1 + chlorine, ClCl -> ONC1(OCCl)Nc2cnnnc2N1 + hydrogen chloride, Cl	chlorination of a saturated carbon	-124.9	-120.3
COC1(NO)Nc2cnnnc2N1 + chlorine, ClCl -> COC1(NO)Nc2nnnc(Cl)c2N1 + hydrogen chloride, Cl	chlorination of the aromatic ring	-121.4	-119.5
COC1(O)CCOC1[N+](=O)[O-] -> COC1=C([N+](=O)[O-])OCC1 + water, O	loss of water	116.3	65.6
COC1(O)CCOC1[N+](=O)[O-] -> COC1=CCOC1[N+](=O)[O-] + water, O	loss of water	62.0	13.8
COC1(O)CCOC1[N+](=O)[O-] + 3 hydrogen, [H][H] -> COC1(O)CCOC1N + 2 water, O	reduction of the nitro group with hydrogen	-460.8	-446.0
COC1(O)CCOC1[N+](=O)[O-] + chlorine, ClCl -> COC1(O)CC(Cl)OC1[N+](=O)[O-] + hydrogen chloride, Cl	chlorination of a saturated carbon	-129.8	-125.3
COC1(O)CCOC1[N+](=O)[O-] + chlorine, ClCl -> COC1(O)CCOC1(Cl)[N+](=O)[O-] + hydrogen chloride, Cl	chlorination of a saturated carbon	-107.8	-103.1